Calculated effects of one substituent (gas phase, 298.15 K, machine-learned potential, ±0.5 kcal/mol)

Bond dissociation enthalpy:

substituent	molecule	product	bond dissociation enthalpy (kcal/mol)
methyl	CCC(C)CCl	[CH2]C(CC)CCl + [H]	102.2
aminomethyl	CC(CCl)CCN	[CH2]C(CCl)CCN + [H]	102.1
methoxy	COCC(C)CCl	[CH2]C(CCl)COC + [H]	102.2
trifluoromethyl	CC(CCl)CC(F)(F)F	[CH2]C(CCl)CC(F)(F)F + [H]	102.2
ethynyl	C#CCC(C)CCl	C#CCC([CH2])CCl + [H]	102.0
methoxycarbonyl	COC(=O)CC(C)CCl	[CH2]C(CCl)CC(=O)OC + [H]	102.3
mercapto	CC(CS)CCl	[CH2]C(CS)CCl + [H]	102.1
vinyl	C=CCC(C)CCl	[CH2]C(CCl)CC=C + [H]	102.1
cyano	CC(CCl)CC#N	[CH2]C(CCl)CC#N + [H]	102.3
carbamoyl	CC(CCl)CC(N)=O	[CH2]C(CCl)CC(N)=O + [H]	102.2
hydroxymethyl	CC(CCl)CCO	[CH2]C(CCl)CCO + [H]	102.3
isopropyl	CC(C)CC(C)CCl	[CH2]C(CCl)CC(C)C + [H]	102.2

Proton affinity:

substituent	molecule	product	proton affinity (kcal/mol)
benzyl	CC(O)CCc1ccccc1	CC([OH2+])CCc1ccccc1	203.0
methylthio	CSCC(C)O	CSCC(C)[OH2+]	197.7
fluoro	CC(O)CF	CC([OH2+])CF	185.2
tert-butyl	CC(O)CC(C)(C)C	CC([OH2+])CC(C)(C)C	196.6
hydroxy	CC(O)CO	CC([OH2+])CO	195.3
bromo	CC(O)CBr	CC([OH2+])CBr	187.5
trifluoromethyl	CC(O)CC(F)(F)F	CC([OH2+])CC(F)(F)F	185.4
H	CC(C)O	CC(C)[OH2+]	190.0
vinyl	C=CCC(C)O	C=CCC(C)[OH2+]	195.1
mercapto	CC(O)CS	CC([OH2+])CS	192.9
isopropyl	CC(C)CC(C)O	CC(C)CC(C)[OH2+]	194.4
cyano	CC(O)CC#N	CC([OH2+])CC#N	181.0

substituent	molecule	product	proton affinity (kcal/mol)
isopropenyl	C=C(C)C(=O)C(=O)O	C=C(C)C(=[OH+])C(=O)O	190.4
formyl	O=CC(=O)C(=O)O	O=CC(=[OH+])C(=O)O	170.3
acetyl	CC(=O)C(=O)C(=O)O	CC(=O)C(=[OH+])C(=O)O	177.1
fluoromethyl	O=C(O)C(=O)CF	O=C(O)C(=[OH+])CF	175.3
trifluoromethyl	O=C(O)C(=O)C(F)(F)F	O=C(O)C(=[OH+])C(F)(F)F	162.4
4-fluorophenyl	O=C(O)C(=O)c1ccc(F)cc1	O=C(O)C(=[OH+])c1ccc(F)cc1	196.9
methylthio	CSC(=O)C(=O)O	CSC(=[OH+])C(=O)O	192.8
4-cyanophenyl	N#Cc1ccc(C(=O)C(=O)O)cc1	N#Cc1ccc(C(=[OH+])C(=O)O)cc1	189.2
H	O=CC(=O)O	O=C(O)C=[OH+]	170.9
benzyl	O=C(O)C(=O)Cc1ccccc1	O=C(O)C(=[OH+])Cc1ccccc1	191.4